Reaction enthalpies from bond strengths, computed (isolated molecules, 298.15 K, bond dissociation enthalpies in kcal/mol, ±0.6 kcal/mol)

CCc1cc(C)nc(CN)n1 + methane, C -> ethane, CC + CCc1ccnc(CN)n1: ΔH 8.3 kcal/mol
  broken: C-C in CCc1cc(C)nc(CN)n1 99.9, C-H in methane, C 104.7
  formed: C-C in ethane, CC 90.0, C-H in CCc1ccnc(CN)n1 106.3

CCc1cc(OC)nc(NC(C)=O)n1 + hydrogen bromide, Br -> bromomethane, CBr + COc1cc(C)nc(NC(C)=O)n1: ΔH 5.2 kcal/mol
  broken: C-C in CCc1cc(OC)nc(NC(C)=O)n1 80.7, Br-H in hydrogen bromide, Br 87.2
  formed: C-Br in bromomethane, CBr 70.2, C-H in COc1cc(C)nc(NC(C)=O)n1 92.5

CCc1cc(S)nc(C(N)=O)n1 + methane, C -> methanethiol, CS + CCc1ccnc(C(N)=O)n1: ΔH 9.1 kcal/mol
  broken: S-C in CCc1cc(S)nc(C(N)=O)n1 85.9, C-H in methane, C 104.7
  formed: S-C in methanethiol, CS 74.4, C-H in CCc1ccnc(C(N)=O)n1 107.1